Distorted molecules: calculated positions (Å), relaxed positions (Å), forces (eV/Å, ±0.009) and work on the way back, half of force times distance (eV); atoms in the order of the SMILES, hydrogens last

Oc1ccc(F)cc1:

Positions:
O1 0.149 1.849 1.755
C2 0.115 0.869 0.712
C3 -0.293 -0.582 1.100
C4 -0.285 -1.408 0.111
C5 -0.140 -1.046 -1.196
F6 -0.162 -2.023 -2.170
C7 0.289 0.200 -1.544
C8 0.325 1.175 -0.542
H9 -0.075 1.434 2.597
H10 -0.425 -0.875 2.091
H11 -0.644 -2.504 0.326
H12 0.443 0.476 -2.585
H13 0.639 2.232 -0.778

Relaxed positions:
O1 0.193 1.804 1.738
C2 0.089 0.826 0.791
C3 -0.256 -0.484 1.103
C4 -0.347 -1.440 0.096
C5 -0.088 -1.061 -1.206
F6 -0.173 -1.981 -2.184
C7 0.256 0.238 -1.536
C8 0.344 1.188 -0.528
H9 -0.011 1.432 2.597
H10 -0.456 -0.764 2.129
H11 -0.613 -2.462 0.315
H12 0.451 0.495 -2.566
H13 0.611 2.210 -0.750

Forces:
O1 0.106 -1.070 -1.555
C2 -2.074 -2.885 6.274
C3 2.024 6.936 0.439
C4 -2.420 -6.490 -1.206
C5 1.562 -0.276 -2.494
F6 -0.273 0.698 0.911
C7 -0.846 0.029 -0.819
C8 1.528 2.804 -2.441
H9 0.075 -0.062 -0.441
H10 -0.284 -0.194 1.445
H11 0.987 2.025 -0.593
H12 0.093 -0.204 0.308
H13 -0.478 -1.309 0.171

Work:
O1 0.040
C2 0.337
C3 0.378
C4 0.188
C5 0.055
F6 0.010
C7 0.011
C8 0.016
H9 0.002
H10 0.021
H11 0.061
H12 0.001
H13 0.023

Sum of the work: 1.144 eV. Energy above the relaxed shape: 1.190 eV

COc1ccc(/C(CN)=N\O)cc1:

Positions:
C1 1.877 1.582 3.462
O2 1.581 0.263 3.041
C3 1.040 0.120 1.805
C4 0.734 1.174 0.951
C5 0.174 0.903 -0.296
C6 -0.066 -0.401 -0.721
C7 -0.693 -0.639 -2.040
C8 -1.824 0.262 -2.357
N9 -3.012 0.165 -1.572
N10 -0.382 -1.549 -2.888
O11 0.699 -2.343 -2.473
C12 0.247 -1.450 0.157
C13 0.785 -1.194 1.403
H14 2.589 2.060 2.787
H15 0.973 2.188 3.525
H16 2.319 1.487 4.447
H17 0.919 2.198 1.236
H18 -0.061 1.733 -0.946
H19 -2.153 -0.067 -3.458
H20 -1.533 1.274 -2.513
H21 -2.745 0.425 -0.630
H22 -3.348 -0.787 -1.524
H23 0.829 -2.908 -3.238
H24 0.064 -2.469 -0.147
H25 1.022 -1.999 2.084

Relaxed positions:
C1 1.877 1.582 3.462
O2 1.581 0.263 3.041
C3 1.040 0.120 1.805
C4 0.734 1.174 0.951
C5 0.174 0.903 -0.296
C6 -0.066 -0.401 -0.721
C7 -0.693 -0.639 -2.040
C8 -1.854 0.233 -2.457
N9 -3.012 0.165 -1.572
N10 -0.382 -1.549 -2.888
O11 0.699 -2.343 -2.473
C12 0.247 -1.450 0.157
C13 0.785 -1.194 1.403
H14 2.589 2.060 2.787
H15 0.973 2.188 3.525
H16 2.319 1.487 4.447
H17 0.919 2.198 1.236
H18 -0.061 1.733 -0.946
H19 -2.153 -0.067 -3.458
H20 -1.533 1.274 -2.513
H21 -2.745 0.425 -0.630
H22 -3.348 -0.787 -1.524
H23 0.829 -2.908 -3.238
H24 0.064 -2.469 -0.147
H25 1.022 -1.999 2.084

Forces:
C1 0.022 -0.022 -0.018
O2 0.005 0.028 0.000
C3 0.007 -0.031 -0.002
C4 -0.002 0.032 0.004
C5 0.010 -0.014 0.010
C6 0.237 -0.235 0.115
C7 0.660 -0.036 0.992
C8 -1.401 -1.793 -4.847
N9 -0.065 0.339 1.152
N10 -0.200 0.108 -0.106
O11 -0.036 0.085 0.013
C12 0.029 0.042 0.027
C13 -0.010 -0.010 0.014
H14 -0.006 -0.006 0.009
H15 -0.021 0.010 -0.002
H16 0.002 0.000 0.013
H17 -0.003 -0.014 -0.005
H18 0.009 0.005 0.008
H19 0.743 0.698 2.055
H20 0.339 0.862 0.368
H21 -0.404 -0.037 0.280
H22 0.097 -0.021 -0.082
H23 -0.016 0.009 0.000
H24 0.003 -0.005 0.000
H25 -0.001 0.006 0.002

Work:
C1 0.000
O2 0.000
C3 0.000
C4 0.000
C5 0.000
C6 0.000
C7 0.000
C8 0.289
N9 0.000
N10 0.000
O11 0.000
C12 0.000
C13 0.000
H14 0.000
H15 0.000
H16 0.000
H17 0.000
H18 0.000
H19 0.000
H20 0.000
H21 0.000
H22 0.000
H23 0.000
H24 0.000
H25 0.000

Sum of the work: 0.289 eV. Energy above the relaxed shape: 0.310 eV

OCCCC(=S)OCCF:

Positions:
O1 1.835 1.279 0.913
C2 0.517 1.336 1.344
C3 0.070 0.008 2.225
C4 0.379 -1.243 1.449
C5 -0.468 -0.963 0.193
S6 -2.025 -1.564 0.000
O7 0.257 -0.898 -0.913
C8 -0.278 -0.697 -2.190
C9 -0.812 0.704 -2.399
F10 0.209 1.548 -2.196
H11 1.885 0.691 -0.072
H12 -0.340 1.396 0.560
H13 0.590 2.116 2.059
H14 0.663 0.125 3.113
H15 -0.800 0.146 2.690
H16 -0.007 -2.068 2.090
H17 1.366 -1.475 1.118
H18 -1.062 -1.415 -2.308
H19 0.562 -0.878 -2.874
H20 -1.565 0.875 -1.624
H21 -1.191 0.874 -3.357

Relaxed positions:
O1 1.840 1.214 0.886
C2 0.522 1.296 1.402
C3 0.137 0.067 2.211
C4 0.273 -1.249 1.434
C5 -0.508 -1.207 0.155
S6 -2.120 -1.435 0.051
O7 0.306 -0.903 -0.864
C8 -0.245 -0.708 -2.172
C9 -0.706 0.712 -2.339
F10 0.376 1.563 -2.169
H11 1.788 0.817 0.014
H12 -0.195 1.461 0.594
H13 0.489 2.173 2.046
H14 0.779 0.004 3.090
H15 -0.894 0.178 2.553
H16 -0.102 -2.068 2.044
H17 1.322 -1.427 1.199
H18 -1.073 -1.397 -2.336
H19 0.575 -0.923 -2.852
H20 -1.460 0.973 -1.601
H21 -1.105 0.859 -3.343

Forces:
O1 0.591 -2.941 -5.230
C2 -2.284 -2.550 0.654
C3 6.097 2.602 -1.310
C4 -2.839 0.607 0.174
C5 -1.583 -5.110 -0.929
S6 0.102 1.283 0.966
O7 2.299 1.789 0.916
C8 -0.140 0.039 -1.163
C9 -0.230 -1.444 2.193
F10 1.399 1.460 0.246
H11 -0.356 2.531 4.365
H12 1.783 0.734 0.897
H13 -0.922 1.127 0.340
H14 1.195 -0.402 0.389
H15 -4.369 -0.024 0.521
H16 0.044 0.169 -1.170
H17 0.885 0.505 0.218
H18 -0.496 -0.468 -0.479
H19 -0.302 -0.039 0.229
H20 -0.123 0.195 -0.291
H21 -0.754 -0.063 -1.537

Work:
O1 0.168
C2 0.064
C3 0.290
C4 0.147
C5 0.673
S6 0.103
O7 0.074
C8 -0.013
C9 0.048
F10 0.131
H11 0.364
H12 0.168
H13 0.076
H14 0.089
H15 0.169
H16 0.025
H17 0.001
H18 0.005
H19 0.001
H20 0.000
H21 -0.043

Sum of the work: 2.543 eV. Energy above the relaxed shape: 2.671 eV

CC#CCN(C)C(=O)Cc1ccc(Cl)cc1:

Positions:
C1 -2.076 -0.687 -2.384
C2 -1.868 -0.422 -0.965
C3 -1.665 -0.185 0.200
C4 -1.343 0.104 1.603
N5 -0.377 -0.822 2.171
C6 -0.873 -2.168 2.400
C7 1.039 -0.711 2.120
O8 1.763 -1.537 2.355
C9 1.493 0.728 1.676
C10 1.374 0.919 0.182
C11 0.811 2.072 -0.354
C12 0.648 2.221 -1.727
C13 1.058 1.197 -2.566
Cl14 0.819 1.349 -4.276
C15 1.645 0.044 -2.059
C16 1.801 -0.087 -0.686
H17 -1.978 0.230 -2.962
H18 -1.330 -1.392 -2.750
H19 -3.064 -1.108 -2.564
H20 -0.969 1.122 1.686
H21 -2.248 0.050 2.209
H22 -1.096 -2.665 1.454
H23 -1.784 -2.114 2.994
H24 -0.115 -2.732 2.930
H25 2.537 0.742 1.981
H26 0.979 1.535 2.199
H27 0.477 2.863 0.306
H28 0.200 3.112 -2.141
H29 1.966 -0.737 -2.731
H30 2.240 -0.989 -0.279

Relaxed positions:
C1 -2.076 -0.687 -2.384
C2 -1.868 -0.422 -0.965
C3 -1.665 -0.185 0.200
C4 -1.343 0.104 1.603
N5 -0.377 -0.822 2.171
C6 -0.873 -2.168 2.400
C7 0.976 -0.639 2.099
O8 1.763 -1.537 2.355
C9 1.493 0.728 1.676
C10 1.374 0.919 0.182
C11 0.811 2.072 -0.354
C12 0.648 2.221 -1.727
C13 1.058 1.197 -2.566
Cl14 0.819 1.349 -4.276
C15 1.645 0.044 -2.059
C16 1.801 -0.087 -0.686
H17 -1.978 0.230 -2.962
H18 -1.330 -1.392 -2.750
H19 -3.064 -1.108 -2.564
H20 -0.969 1.122 1.686
H21 -2.248 0.050 2.209
H22 -1.096 -2.665 1.454
H23 -1.784 -2.114 2.994
H24 -0.115 -2.732 2.930
H25 2.537 0.742 1.981
H26 0.979 1.535 2.199
H27 0.477 2.863 0.306
H28 0.200 3.112 -2.141
H29 1.966 -0.737 -2.731
H30 2.240 -0.989 -0.279

Forces:
C1 0.020 -0.018 -0.014
C2 0.009 0.002 0.023
C3 -0.031 0.012 -0.040
C4 0.332 -0.057 -0.022
N5 1.058 -0.748 0.401
C6 -0.175 0.158 -0.120
C7 -7.040 8.173 -2.488
O8 5.512 -6.556 1.919
C9 0.346 -0.658 0.166
C10 0.020 -0.145 0.155
C11 -0.016 0.043 0.013
C12 0.001 -0.011 0.012
C13 -0.003 0.007 -0.009
Cl14 0.006 -0.001 -0.005
C15 0.018 -0.038 0.019
C16 -0.040 0.060 -0.037
H17 -0.002 0.000 -0.007
H18 -0.018 0.015 0.004
H19 -0.006 -0.001 -0.007
H20 -0.010 0.011 -0.009
H21 -0.003 -0.015 0.011
H22 -0.035 -0.069 0.011
H23 -0.020 -0.078 0.034
H24 -0.018 -0.047 0.036
H25 0.124 0.193 -0.054
H26 -0.038 -0.208 0.057
H27 0.003 -0.019 -0.016
H28 -0.004 0.005 -0.003
H29 -0.007 0.003 -0.003
H30 0.016 -0.014 -0.029

Work:
C1 0.000
C2 0.000
C3 0.000
C4 0.000
N5 0.000
C6 0.000
C7 0.542
O8 0.000
C9 0.000
C10 0.000
C11 0.000
C12 0.000
C13 0.000
Cl14 0.000
C15 0.000
C16 0.000
H17 0.000
H18 0.000
H19 0.000
H20 0.000
H21 0.000
H22 0.000
H23 0.000
H24 0.000
H25 0.000
H26 0.000
H27 0.000
H28 0.000
H29 0.000
H30 0.000

Sum of the work: 0.542 eV. Energy above the relaxed shape: 0.499 eV